Reaction energies, computed (gas phase, 298.15 K, from a machine-learned potential, ±4 kJ/mol):

reaction: ΔH (kJ/mol)
COC(=O)C(N)C(=O)NCc1ccc(F)cc1 + ClCl (chlorine) -> NC(C(=O)NCc1ccc(F)cc1)C(=O)OCCl + Cl (hydrogen chloride): -113
COC(=O)C(N)C(=O)NCc1ccc(F)cc1 + O (water) -> COC(=O)C(N)C(=O)O + NCc1ccc(F)cc1: 40